**Computed enthalpies of isomers (gas phase, 298.15 K)**

**C9H18N2O (±0.9 kJ/mol)**

isomer                           relative enthalpy (kJ/mol)
C[C@@H]1CCCN[C@H]2OCNC[C@H]12    0.0
C[C@@H]1CCCN[C@@H]2OCNC[C@@H]12  7.4
C[C@@H]1CCCN[C@H]2OCNC[C@@H]12   19.0
C[C@@H]1CCCN[C@@H]2OCNC[C@H]12   22.7

**C14H22F2N4O2 (±1.3 kJ/mol)**

isomer                                          relative enthalpy (kJ/mol)
CN[C@@]1([C@@H](C)c2noc(C(=O)NCC(F)F)c2C)CCCN1  0.0
CN[C@@]1([C@H](C)c2noc(C(=O)NCC(F)F)c2C)CCCN1   0.6

**C5H4F4O2 (±0.9 kJ/mol)**

isomer                   relative enthalpy (kJ/mol)
O=C(/C=C(\O)C(F)(F)F)CF  0.0
O=C(/C=C(/O)C(F)(F)F)CF  53.1

**C8H16N2O (±2 kJ/mol)**

isomer              relative enthalpy (kJ/mol)
NCCNC(=O)CC1CCC1    0.0
N=C(CCN)OCC1CCC1    71.2
CN(C)COC(=N)CC1CC1  106.6

**C16H12N4O3 (±4 kJ/mol)**

isomer                                      relative enthalpy (kJ/mol)
COC(=O)c1ccncc1C(=O)Nc1cccc2cnncc12         0.0
COc1nncc2c(C(=O)Oc3cccc(C)c3)[nH]c(C#N)c12  67.4

**C5H6O4 (±0.8 kJ/mol)**

isomer                   relative enthalpy (kJ/mol)
O=C[C@@H](/C=C\O)C(=O)O  0.0
O=C[C@@H](/C=C/O)C(=O)O  15.9

**C7H5N7O2S (±3 kJ/mol)**

isomer                         relative enthalpy (kJ/mol)
N#CCc1nn[nH]c1Oc1snnc1C(N)=O   0.0
COC(=O)/C(=N\c1nnns1)c1nccnn1  116.7

**C7H14N2O (±0.8 kJ/mol)**

isomer                    relative enthalpy (kJ/mol)
C1C[C@@H]2NCOC[C@H]2CN1   0.0
C1C[C@@H]2NCOC[C@@H]2CN1  1.9